Conformers (computed, gas phase, atoms numbered as in the SMILES, hydrogens last, ±0.004 eV):

Nc1ccc(C[C@@H](N=O)C(F)F)cc1:

conformer	shape	energy above the lowest (eV)
1	H15-N1-C2-C3 -157°; C4-C5-C6-C7 82°; C5-C6-C7-N8 71°; C6-C7-N8-O9 -106°; C6-C7-C10-F11 179°	0.000
2	H15-N1-C2-C3 -157°; C4-C5-C6-C7 84°; C5-C6-C7-N8 -71°; C6-C7-N8-O9 111°; C6-C7-C10-F11 172°	0.005
3	H15-N1-C2-C3 26°; C4-C5-C6-C7 -96°; C5-C6-C7-N8 -65°; C6-C7-N8-O9 -94°; C6-C7-C10-F11 59°	0.014
4	H15-N1-C2-C3 157°; C4-C5-C6-C7 99°; C5-C6-C7-N8 -178°; C6-C7-N8-O9 -95°; C6-C7-C10-F11 -174°	0.020
5	H15-N1-C2-C3 27°; C4-C5-C6-C7 -94°; C5-C6-C7-N8 71°; C6-C7-N8-O9 -107°; C6-C7-C10-F11 -48°	0.042

Nc1ccc(C[C@@H](N=O)c2ccccc2)cc1:

conformer	shape	energy above the lowest (eV)
1	H18-N1-C2-C3 27°; C4-C5-C6-C7 -87°; C5-C6-C7-N8 177°; C6-C7-N8-O9 -107°; C6-C7-C10-C11 109°	0.000
2	H18-N1-C2-C3 -28°; C4-C5-C6-C7 -90°; C5-C6-C7-N8 172°; C6-C7-N8-O9 13°; C6-C7-C10-C11 108°	0.022
3	H18-N1-C2-C3 -156°; C4-C5-C6-C7 89°; C5-C6-C7-N8 67°; C6-C7-N8-O9 -121°; C6-C7-C10-C11 121°	0.034
4	H18-N1-C2-C3 27°; C4-C5-C6-C7 85°; C5-C6-C7-N8 -67°; C6-C7-N8-O9 -99°; C6-C7-C10-C11 99°	0.057
5	H18-N1-C2-C3 27°; C4-C5-C6-C7 77°; C5-C6-C7-N8 70°; C6-C7-N8-O9 21°; C6-C7-C10-C11 -59°	0.068

Nc1ccc(C[C@@H](N=O)c2ccco2)cc1:

conformer	shape	energy above the lowest (eV)
1	H17-N1-C2-C3 -156°; C4-C5-C6-C7 -85°; C5-C6-C7-N8 176°; C6-C7-N8-O9 -108°; C6-C7-C10-C11 134°	0.000
2	H17-N1-C2-C3 -156°; C4-C5-C6-C7 89°; C5-C6-C7-N8 174°; C6-C7-N8-O9 7°; C6-C7-C10-C11 125°	0.009
3	H17-N1-C2-C3 -156°; C4-C5-C6-C7 -89°; C5-C6-C7-N8 67°; C6-C7-N8-O9 -124°; C6-C7-C10-C11 144°	0.035
4	H17-N1-C2-C3 -156°; C4-C5-C6-C7 -85°; C5-C6-C7-N8 174°; C6-C7-N8-O9 11°; C6-C7-C10-C11 -65°	0.050
5	H17-N1-C2-C3 157°; C4-C5-C6-C7 -85°; C5-C6-C7-N8 175°; C6-C7-N8-O9 10°; C6-C7-C10-C11 -63°	0.051

Nc1ccc(C[C@@H](N=O)c2ccncc2)cc1:

conformer	shape	energy above the lowest (eV)
1	H18-N1-C2-C3 157°; C4-C5-C6-C7 -81°; C5-C6-C7-N8 -179°; C6-C7-N8-O9 -99°; C6-C7-C10-C11 104°	0.000
2	H18-N1-C2-C3 -27°; C4-C5-C6-C7 91°; C5-C6-C7-N8 178°; C6-C7-N8-O9 -101°; C6-C7-C10-C11 106°	0.001
3	H18-N1-C2-C3 -157°; C4-C5-C6-C7 -82°; C5-C6-C7-N8 174°; C6-C7-N8-O9 9°; C6-C7-C10-C11 104°	0.034
4	H18-N1-C2-C3 -156°; C4-C5-C6-C7 88°; C5-C6-C7-N8 67°; C6-C7-N8-O9 -116°; C6-C7-C10-C11 117°	0.043
5	H18-N1-C2-C3 -156°; C4-C5-C6-C7 85°; C5-C6-C7-N8 -66°; C6-C7-N8-O9 -96°; C6-C7-C10-C11 -80°	0.053

Nc1ccc(C[C@@H](S)N=O)cc1:

conformer	shape	energy above the lowest (eV)
1	H13-N1-C2-C3 27°; C4-C5-C6-C7 -85°; C5-C6-C7-S8 179°; C6-C7-S8-H20 -175°; C6-C7-N9-O10 136°	0.000
2	H13-N1-C2-C3 156°; C4-C5-C6-C7 -85°; C5-C6-C7-S8 -60°; C6-C7-S8-H20 61°; C6-C7-N9-O10 -112°	0.001
3	H13-N1-C2-C3 156°; C4-C5-C6-C7 99°; C5-C6-C7-S8 -53°; C6-C7-S8-H20 47°; C6-C7-N9-O10 127°	0.021
4	H13-N1-C2-C3 -157°; C4-C5-C6-C7 78°; C5-C6-C7-S8 68°; C6-C7-S8-H20 -178°; C6-C7-N9-O10 133°	0.027

O=C[C@@H](CCF)N=O:

conformer	shape	energy above the lowest (eV)
1	O1-C2-C3-C4 4°; C2-C3-C4-C5 -73°; C3-C4-C5-F6 -59°; C2-C3-N7-O8 -130°	0.000
2	O1-C2-C3-C4 10°; C2-C3-C4-C5 -159°; C3-C4-C5-F6 58°; C2-C3-N7-O8 -131°	0.011
3	O1-C2-C3-C4 96°; C2-C3-C4-C5 -174°; C3-C4-C5-F6 62°; C2-C3-N7-O8 138°	0.073
4	O1-C2-C3-C4 90°; C2-C3-C4-C5 -73°; C3-C4-C5-F6 -65°; C2-C3-N7-O8 -56°	0.084
5	O1-C2-C3-C4 131°; C2-C3-C4-C5 -64°; C3-C4-C5-F6 65°; C2-C3-N7-O8 130°	0.088